**Computed bond dissociation enthalpy by substituent (isolated molecules, 298.15 K, from a machine-learned potential, ±0.02 eV)**

substituent: molecule, product, bond dissociation enthalpy (eV)
4-cyanophenyl: N#Cc1ccc(C(Cl)Cc2ccc(Cl)cc2)cc1, N#Cc1ccc([CH]Cc2ccc(Cl)cc2)cc1 + [Cl], 3.147
formyl: O=CC(Cl)Cc1ccc(Cl)cc1, O=C[CH]Cc1ccc(Cl)cc1 + [Cl], 3.170
mercapto: SC(Cl)Cc1ccc(Cl)cc1, S[CH]Cc1ccc(Cl)cc1 + [Cl], 3.331
trimethylsilyl: C[Si](C)(C)C(Cl)Cc1ccc(Cl)cc1, C[Si](C)(C)[CH]Cc1ccc(Cl)cc1 + [Cl], 3.567
cyclopropyl: Clc1ccc(CC(Cl)C2CC2)cc1, Clc1ccc(C[CH]C2CC2)cc1 + [Cl], 3.646
H: ClCCc1ccc(Cl)cc1, [Cl] + [CH2]Cc1ccc(Cl)cc1, 3.695
2-hydroxyethyl: OCCC(Cl)Cc1ccc(Cl)cc1, OCC[CH]Cc1ccc(Cl)cc1 + [Cl], 3.730